## Computed isomers of C11H14N4O4S (gas phase, 298.15 K, ±0.9 kcal/mol)

isomer: relative enthalpy (kcal/mol)
CC(=O)N[C@@]1(S(N)(=O)=O)CCc2cc(C(C)=O)nnc21: 0.0
O=C(O)[C@@H]1CNC[C@H]2OCC[C@@H](C(=O)c3nnsn3)[C@@H]21: 8.3
O=S(=O)(N[C@@H](O)Cc1nn[nH]c1CO)c1ccccc1: 20.2
COc1c(O)cn(C)c1[C@@](N)(O)Oc1cc(S)cnn1: 43.3
O=[N+]([O-])c1ccc(NO)nc1/N=C/[C@@H]1CCS[C@@H](O)C1: 97.8